Bond dissociation enthalpy by substituent (computed, isolated molecules, 298.15 K, ±2 kJ/mol)

substituent	molecule	product	bond dissociation enthalpy (kJ/mol)
tert-butyl	CC(C)CSCC(C)(C)C	CC(C)[CH]SCC(C)(C)C + [H]	388
ethyl	CCCSCC(C)C	CCCS[CH]C(C)C + [H]	388
methyl	CCSCC(C)C	CCS[CH]C(C)C + [H]	389
benzyl	CC(C)CSCCc1ccccc1	CC(C)[CH]SCCc1ccccc1 + [H]	389
acetoxy	CC(=O)OCSCC(C)C	CC(=O)OCS[CH]C(C)C + [H]	391
isopropenyl	C=C(C)CSCC(C)C	C=C(C)CS[CH]C(C)C + [H]	392
vinyl	C=CCSCC(C)C	C=CCS[CH]C(C)C + [H]	393
trifluoromethyl	CC(C)CSCC(F)(F)F	CC(C)[CH]SCC(F)(F)F + [H]	394
carbamoyl	CC(C)CSCC(N)=O	CC(C)[CH]SCC(N)=O + [H]	394
4-chlorophenyl	CC(C)CSCc1ccc(Cl)cc1	CC(C)[CH]SCc1ccc(Cl)cc1 + [H]	394
formyl	CC(C)CSCC=O	CC(C)[CH]SCC=O + [H]	394
acetyl	CC(=O)CSCC(C)C	CC(=O)CS[CH]C(C)C + [H]	395
hydroxy	CC(C)CSCO	CC(C)[CH]SCO + [H]	395
carboxy	CC(C)CSCC(=O)O	CC(C)[CH]SCC(=O)O + [H]	395
mercapto	CC(C)CSCS	CC(C)[CH]SCS + [H]	395
methylsulfonyl	CC(C)CSCS(C)(=O)=O	CC(C)[CH]SCS(C)(=O)=O + [H]	395
chloro	CC(C)CSCCl	CC(C)[CH]SCCl + [H]	395
bromo	CC(C)CSCBr	CC(C)[CH]SCBr + [H]	396
cyano	CC(C)CSCC#N	CC(C)[CH]SCC#N + [H]	397
nitro	CC(C)CSC[N+](=O)[O-]	CC(C)[CH]SC[N+](=O)[O-] + [H]	399

substituent	molecule	product	bond dissociation enthalpy (kJ/mol)
4-fluorophenyl	CN(C)CC(C#N)c1ccc(F)cc1	CN(C)C[C](C#N)c1ccc(F)cc1 + [H]	336
amino	CN(C)CC(N)C#N	CN(C)C[C](N)C#N + [H]	336
methoxy	COC(C#N)CN(C)C	CO[C](C#N)CN(C)C + [H]	356
carboxy	CN(C)CC(C#N)C(=O)O	CN(C)C[C](C#N)C(=O)O + [H]	367
2-hydroxyethyl	CN(C)CC(C#N)CCO	CN(C)C[C](C#N)CCO + [H]	367
H	CN(C)CCC#N	CN(C)C[CH]C#N + [H]	387

substituent	molecule	product	bond dissociation enthalpy (kJ/mol)
carboxymethyl	COC(=O)COCOCCC(=O)O	COC(=O)[CH]OCOCCC(=O)O + [H]	366
methylthio	COC(=O)COCOCSC	COC(=O)[CH]OCOCSC + [H]	372
H	COCOCC(=O)OC	COCO[CH]C(=O)OC + [H]	373
trifluoromethyl	COC(=O)COCOCC(F)(F)F	COC(=O)[CH]OCOCC(F)(F)F + [H]	381
benzyl	COC(=O)COCOCCc1ccccc1	COC(=O)[CH]OCOCCc1ccccc1 + [H]	381
methylsulfinyl	COC(=O)COCOCS(C)=O	COC(=O)[CH]OCOCS(C)=O + [H]	384